Bond dissociation enthalpies of CC(O)OC(F)(F)F, calculated (isolated molecules, 298.15 K, machine-learned potential, ±1.9 kJ/mol)

bond	radicals formed	bond dissociation enthalpy (kJ/mol)
C-C	methyl radical ([CH3]) + O[CH]OC(F)(F)F	389.2
C-O	C[CH]OC(F)(F)F + hydroxyl radical ([OH])	422.6
C-O	C[CH]O + [O]C(F)(F)F	429.0
C-O	CC([O])O + F[C](F)F	433.2
C-F	CC(O)O[C](F)F + fluorine atom ([F])	534.8
C-H	[CH2]C(O)OC(F)(F)F + hydrogen atom ([H])	437.6
C-H	C[C](O)OC(F)(F)F + hydrogen atom ([H])	409.3
O-H	CC([O])OC(F)(F)F + hydrogen atom ([H])	449.6